Reaction energies, computed (isolated molecules, 298.15 K, ±0.5 kcal/mol)

| reaction | ΔH (kcal/mol) |
| --- | --- |
| COCC(C)(O)O → COC=C(C)O + water, O | 14.8 |
| COCC(C)(O)O → C=C(O)COC + water, O | 17.7 |
| COCC(C)(O)O + chlorine, ClCl → COCC(O)(O)CCl + hydrogen chloride, Cl | -26.3 |
| COCC(C)(O)O + chlorine, ClCl → CC(O)(O)COCCl + hydrogen chloride, Cl | -32.1 |
| COCC(C)(O)O + methane, C → ethane, CC + COCC(O)O | 9.0 |
| C#CCC(N)CO + chlorine, ClCl → C#CC(Cl)C(N)CO + hydrogen chloride, Cl | -26.5 |
| C#CCC(N)CO → C#CCC(=C)N + water, O | 5.3 |
| C#CCC(N)CO + hydrogen, [H][H] → C=CCC(N)CO | -39.0 |
| C#CCC(N)CO + methane, C → C#CCC(C)N + methanol, CO | 7.3 |
| C#CCC(N)CO + methane, C → acetylene, C#C + CCC(N)CO | 7.9 |
| C#CCC(N)CO → C#CCC(N)C=O + hydrogen, [H][H] | 20.2 |
| C#CCC(N)CO + chlorine, ClCl → C#CCC(N)C(O)Cl + hydrogen chloride, Cl | -35.5 |